Effects of one substituent, calculated (gas phase, 298.15 K, ±2 kJ/mol)

Bond dissociation enthalpy:

substituent: molecule | product | bond dissociation enthalpy (kJ/mol)
carboxy: CC(=O)N(C)CC(=O)O | CC(=O)[N]CC(=O)O + [CH3] | 376.2
cyclobutyl: CC(=O)N(C)CC1CCC1 | CC(=O)[N]CC1CCC1 + [CH3] | 368.2
4-methoxyphenyl: COc1ccc(CN(C)C(C)=O)cc1 | COc1ccc(C[N]C(C)=O)cc1 + [CH3] | 375.1
4-aminophenyl: CC(=O)N(C)Cc1ccc(N)cc1 | CC(=O)[N]Cc1ccc(N)cc1 + [CH3] | 374.7
4-chlorophenyl: CC(=O)N(C)Cc1ccc(Cl)cc1 | CC(=O)[N]Cc1ccc(Cl)cc1 + [CH3] | 376.0
silyl: CC(=O)N(C)C[SiH3] | CC(=O)[N]C[SiH3] + [CH3] | 350.2
aminomethyl: CC(=O)N(C)CCN | CC(=O)[N]CCN + [CH3] | 368.8
phenyl: CC(=O)N(C)Cc1ccccc1 | CC(=O)[N]Cc1ccccc1 + [CH3] | 375.9
hydroxy: CC(=O)N(C)CO | CC(=O)[N]CO + [CH3] | 375.7
dimethylamino: CC(=O)N(C)CN(C)C | CC(=O)[N]CN(C)C + [CH3] | 369.9
fluoromethyl: CC(=O)N(C)CCF | CC(=O)[N]CCF + [CH3] | 377.7
acetamido: CC(=O)NCN(C)C(C)=O | CC(=O)[N]CNC(C)=O + [CH3] | 382.1
phenoxy: CC(=O)N(C)COc1ccccc1 | CC(=O)[N]COc1ccccc1 + [CH3] | 381.8
methoxycarbonyl: COC(=O)CN(C)C(C)=O | COC(=O)C[N]C(C)=O + [CH3] | 375.0
2-hydroxyethyl: CC(=O)N(C)CCCO | CC(=O)[N]CCCO + [CH3] | 375.0
formyl: CC(=O)N(C)CC=O | CC(=O)[N]CC=O + [CH3] | 373.4
cyanomethyl: CC(=O)N(C)CCC#N | CC(=O)[N]CCC#N + [CH3] | 381.7
4-fluorophenyl: CC(=O)N(C)Cc1ccc(F)cc1 | CC(=O)[N]Cc1ccc(F)cc1 + [CH3] | 376.0
hydroxymethyl: CC(=O)N(C)CCO | CC(=O)[N]CCO + [CH3] | 370.1
chloro: CC(=O)N(C)CCl | CC(=O)[N]CCl + [CH3] | 386.1
carbamoyl: CC(=O)N(C)CC(N)=O | CC(=O)[N]CC(N)=O + [CH3] | 378.5
bromo: CC(=O)N(C)CBr | CC(=O)[N]CBr + [CH3] | 383.5
ethyl: CCCN(C)C(C)=O | CCC[N]C(C)=O + [CH3] | 369.4
amino: CC(=O)N(C)CN | CC(=O)[N]CN + [CH3] | 371.8
4-cyanophenyl: CC(=O)N(C)Cc1ccc(C#N)cc1 | CC(=O)[N]Cc1ccc(C#N)cc1 + [CH3] | 376.9
allyl: C=CCCN(C)C(C)=O | C=CCC[N]C(C)=O + [CH3] | 371.1
oxiranyl: CC(=O)N(C)CC1CO1 | CC(=O)[N]CC1CO1 + [CH3] | 376.7
cyano: CC(=O)N(C)CC#N | CC(=O)[N]CC#N + [CH3] | 380.3
propargyl: C#CCCN(C)C(C)=O | C#CCC[N]C(C)=O + [CH3] | 373.4
mercapto: CC(=O)N(C)CS | CC(=O)[N]CS + [CH3] | 375.1
fluoro: CC(=O)N(C)CF | CC(=O)[N]CF + [CH3] | 384.8
benzyl: CC(=O)N(C)CCc1ccccc1 | CC(=O)[N]CCc1ccccc1 + [CH3] | 373.2
vinyl: C=CCN(C)C(C)=O | C=CC[N]C(C)=O + [CH3] | 375.4
4-methylphenyl: CC(=O)N(C)Cc1ccc(C)cc1 | CC(=O)[N]Cc1ccc(C)cc1 + [CH3] | 375.7
chloromethyl: CC(=O)N(C)CCCl | CC(=O)[N]CCCl + [CH3] | 378.2
trimethylsilyl: CC(=O)N(C)C[Si](C)(C)C | CC(=O)[N]C[Si](C)(C)C + [CH3] | 343.1
dihydroxyboryl: CC(=O)N(C)CB(O)O | CC(=O)[N]CB(O)O + [CH3] | 358.7
carboxymethyl: CC(=O)N(C)CCC(=O)O | CC(=O)[N]CCC(=O)O + [CH3] | 377.3
nitro: CC(=O)N(C)C[N+](=O)[O-] | CC(=O)[N]C[N+](=O)[O-] + [CH3] | 387.0
2-oxopropyl: CC(=O)CCN(C)C(C)=O | CC(=O)CC[N]C(C)=O + [CH3] | 377.1

Imine formation with methylamine with CN:

substituent: molecule | product | reaction enthalpy (kJ/mol)
H: C#CCCCC=O | C#CCCCC=NC + O | -19.6
trifluoromethoxy: C#CCC(CC=O)OC(F)(F)F | C#CCC(CC=NC)OC(F)(F)F + O | -28.6
hydroxy: C#CCC(O)CC=O | C#CCC(O)CC=NC + O | -13.2
difluoromethyl: C#CCC(CC=O)C(F)F | C#CCC(CC=NC)C(F)F + O | -22.6
cyclopropyl: C#CCC(CC=O)C1CC1 | C#CCC(CC=NC)C1CC1 + O | -14.3
cyanomethyl: C#CCC(CC#N)CC=O | C#CCC(CC#N)CC=NC + O | -18.9
methyl: C#CCC(C)CC=O | C#CCC(C)CC=NC + O | -17.4